**Calculated conformers (gas phase, atoms numbered as in the SMILES, hydrogens last, machine-learned potential, ±0.1 kcal/mol)**

CO[C@@H](O)CF

{"conformer": "1", "shape": "C1-O2-C3-O4 64°; O2-C3-O4-H11 71°; O2-C3-C5-F6 -73°", "delta_e_kcal_per_mol": 0.00}
{"conformer": "2", "shape": "C1-O2-C3-O4 74°; O2-C3-O4-H11 53°; O2-C3-C5-F6 67°", "delta_e_kcal_per_mol": 1.02}
{"conformer": "3", "shape": "C1-O2-C3-O4 -67°; O2-C3-O4-H11 -61°; O2-C3-C5-F6 53°", "delta_e_kcal_per_mol": 2.10}
{"conformer": "4", "shape": "C1-O2-C3-O4 64°; O2-C3-O4-H11 -103°; O2-C3-C5-F6 170°", "delta_e_kcal_per_mol": 2.25}
{"conformer": "5", "shape": "C1-O2-C3-O4 154°; O2-C3-O4-H11 -41°; O2-C3-C5-F6 70°", "delta_e_kcal_per_mol": 2.61}

CO[C@@H](O)COC(C)=O

{"conformer": "1", "shape": "C1-O2-C3-O4 64°; O2-C3-O4-H14 82°; O2-C3-C5-O6 -177°; C3-C5-O6-C7 88°; C5-O6-C7-C8 177°; hydrogen bond O4-H···O9 2.10 Å", "delta_e_kcal_per_mol": 0.00}
{"conformer": "2", "shape": "C1-O2-C3-O4 62°; O2-C3-O4-H14 78°; O2-C3-C5-O6 -33°; C3-C5-O6-C7 -68°; C5-O6-C7-C8 -179°; hydrogen bond O4-H···O9 1.86 Å", "delta_e_kcal_per_mol": 0.58}
{"conformer": "3", "shape": "C1-O2-C3-O4 64°; O2-C3-O4-H14 71°; O2-C3-C5-O6 -71°; C3-C5-O6-C7 179°; C5-O6-C7-C8 180°", "delta_e_kcal_per_mol": 1.47}
{"conformer": "4", "shape": "C1-O2-C3-O4 72°; O2-C3-O4-H14 55°; O2-C3-C5-O6 59°; C3-C5-O6-C7 78°; C5-O6-C7-C8 179°", "delta_e_kcal_per_mol": 2.37}
{"conformer": "5", "shape": "C1-O2-C3-O4 70°; O2-C3-O4-H14 57°; O2-C3-C5-O6 68°; C3-C5-O6-C7 -176°; C5-O6-C7-C8 180°", "delta_e_kcal_per_mol": 2.39}

CO[C@@H](O)C[N+](=O)[O-]

{"conformer": "1", "shape": "C1-O2-C3-O4 63°; O2-C3-O4-H13 72°; O2-C3-C5-N6 -56°; C3-C5-N6-O7 -53°; hydrogen bond O4-H···O7 2.01 Å", "delta_e_kcal_per_mol": 0.00}
{"conformer": "2", "shape": "C1-O2-C3-O4 74°; O2-C3-O4-H13 51°; O2-C3-C5-N6 62°; C3-C5-N6-O7 52°", "delta_e_kcal_per_mol": 1.59}
{"conformer": "3", "shape": "C1-O2-C3-O4 68°; O2-C3-O4-H13 63°; O2-C3-C5-N6 -177°; C3-C5-N6-O7 109°", "delta_e_kcal_per_mol": 1.72}
{"conformer": "4", "shape": "C1-O2-C3-O4 67°; O2-C3-O4-H13 -169°; O2-C3-C5-N6 177°; C3-C5-N6-O7 180°; hydrogen bond O4-H···O8 2.21 Å", "delta_e_kcal_per_mol": 2.00}
{"conformer": "5", "shape": "C1-O2-C3-O4 -61°; O2-C3-O4-H13 -64°; O2-C3-C5-N6 56°; C3-C5-N6-O7 69°", "delta_e_kcal_per_mol": 2.73}

CO[C@@H](O)Cc1ccncc1

{"conformer": "1", "shape": "C1-O2-C3-O4 64°; O2-C3-O4-H16 67°; O2-C3-C5-C6 -67°; C3-C5-C6-C7 81°", "delta_e_kcal_per_mol": 0.00}
{"conformer": "2", "shape": "C1-O2-C3-O4 71°; O2-C3-O4-H16 60°; O2-C3-C5-C6 68°; C3-C5-C6-C7 101°", "delta_e_kcal_per_mol": 0.77}
{"conformer": "3", "shape": "C1-O2-C3-O4 66°; O2-C3-O4-H16 62°; O2-C3-C5-C6 173°; C3-C5-C6-C7 -84°", "delta_e_kcal_per_mol": 1.54}
{"conformer": "4", "shape": "C1-O2-C3-O4 -65°; O2-C3-O4-H16 -63°; O2-C3-C5-C6 163°; C3-C5-C6-C7 81°", "delta_e_kcal_per_mol": 2.31}
{"conformer": "5", "shape": "C1-O2-C3-O4 69°; O2-C3-O4-H16 -79°; O2-C3-C5-C6 65°; C3-C5-C6-C7 -80°", "delta_e_kcal_per_mol": 2.48}

COC[C@@H](O)C(=O)O

{"conformer": "1", "shape": "C1-O2-C3-C4 178°; O2-C3-C4-O5 172°; C3-C4-O5-H15 133°; C3-C4-C6-O7 -132°; C4-C6-O8-H16 -8°; hydrogen bond O5-H···O7 2.03 Å; hydrogen bond O8-H···O2 1.82 Å", "delta_e_kcal_per_mol": 0.00}
{"conformer": "2", "shape": "C1-O2-C3-C4 -178°; O2-C3-C4-O5 -49°; C3-C4-O5-H15 29°; C3-C4-C6-O7 50°; C4-C6-O8-H16 2°; hydrogen bond O5-H···O2 2.07 Å; hydrogen bond O8-H···O5 1.95 Å", "delta_e_kcal_per_mol": 0.87}
{"conformer": "3", "shape": "C1-O2-C3-C4 -177°; O2-C3-C4-O5 54°; C3-C4-O5-H15 -38°; C3-C4-C6-O7 62°; C4-C6-O8-H16 -1°; hydrogen bond O5-H···O2 2.16 Å; hydrogen bond O8-H···O5 1.90 Å", "delta_e_kcal_per_mol": 1.02}
{"conformer": "4", "shape": "C1-O2-C3-C4 176°; O2-C3-C4-O5 -71°; C3-C4-O5-H15 105°; C3-C4-C6-O7 -117°; C4-C6-O8-H16 -178°; hydrogen bond O5-H···O7 2.12 Å", "delta_e_kcal_per_mol": 1.18}
{"conformer": "5", "shape": "C1-O2-C3-C4 80°; O2-C3-C4-O5 50°; C3-C4-O5-H15 -29°; C3-C4-C6-O7 66°; C4-C6-O8-H16 -3°; hydrogen bond O5-H···O2 2.15 Å; hydrogen bond O8-H···O5 1.92 Å", "delta_e_kcal_per_mol": 1.88}

COC[C@@H](O)CC#N

{"conformer": "1", "shape": "C1-O2-C3-C4 178°; O2-C3-C4-O5 -58°; C3-C4-O5-H15 43°; C3-C4-C6-C7 63°; hydrogen bond O5-H···O2 2.23 Å", "delta_e_kcal_per_mol": 0.00}
{"conformer": "2", "shape": "C1-O2-C3-C4 -177°; O2-C3-C4-O5 58°; C3-C4-O5-H15 -46°; C3-C4-C6-C7 63°; hydrogen bond O5-H···O2 2.23 Å", "delta_e_kcal_per_mol": 0.27}
{"conformer": "3", "shape": "C1-O2-C3-C4 -173°; O2-C3-C4-O5 58°; C3-C4-O5-H15 -43°; C3-C4-C6-C7 -54°; hydrogen bond O5-H···O2 2.23 Å", "delta_e_kcal_per_mol": 0.93}
{"conformer": "4", "shape": "C1-O2-C3-C4 85°; O2-C3-C4-O5 54°; C3-C4-O5-H15 -38°; C3-C4-C6-C7 65°; hydrogen bond O5-H···O2 2.22 Å", "delta_e_kcal_per_mol": 1.46}
{"conformer": "5", "shape": "C1-O2-C3-C4 -177°; O2-C3-C4-O5 57°; C3-C4-O5-H15 -50°; C3-C4-C6-C7 173°", "delta_e_kcal_per_mol": 1.76}